Computed electron affinities of radicals (gas phase, 298.15 K, ±0.6 kcal/mol):

radical: anion, electron affinity (kcal/mol)
CO[C]1CC(Cc2ccccc2)CCC1=O: CO[C-]1CC(Cc2ccccc2)CCC1=O, 32.4
COC1CC(Cc2ccccc2)C[CH]C1=O: COC1CC(Cc2ccccc2)C[CH-]C1=O, 42.8